Calculated bonds broken and formed (isolated molecules, 298.15 K, bond dissociation enthalpies in kcal/mol, ±0.4 kcal/mol)

Cc1nnon1 + hydrogen ([H][H]) -> c1nnon1 + methane (C): ΔH -5.8 kcal/mol
  broken: C-C in Cc1nnon1 117.9, H-H in hydrogen ([H][H]) 104.1
  formed: C-H in c1nnon1 123.1, C-H in methane (C) 104.7